# Heats of reaction (computed, gas phase, 298.15 K, ±2 kJ/mol)

{"reaction": "NCCNCO + chlorine (ClCl) = NCC(Cl)NCO + hydrogen chloride (Cl)", "type": "chlorination of a saturated carbon", "delta_h_kj_per_mol": -144}
{"reaction": "NCCNCS + methane (C) = ethylamine (CCN) + CNCS", "type": "exchange of groups with methane", "delta_h_kj_per_mol": 22}
{"reaction": "NCCNCc1ccccc1 + nitric acid (O[N+](=O)[O-]) = NCCNCc1ccc([N+](=O)[O-])cc1 + water (O)", "type": "nitration of the aromatic ring with nitric acid", "delta_h_kj_per_mol": -130}